Acidities, calculated (gas phase, 298.15 K, ±0.02 eV)

CNc1cncnc1N(C(=O)Nc1nncnc1OC)C(F)F:

ion formed: atom | deprotonation enthalpy (eV)
- CNc1cncnc1N(C(=O)[N-]c1nncnc1OC)C(F)F: N | 14.227
- C[N-]c1cncnc1N(C(=O)Nc1nncnc1OC)C(F)F: N | 14.770

CNc1cncnc1OCN1CCC(Cl)CC1:

- C[N-]c1cncnc1OCN1CCC(Cl)CC1: N | 15.421

CNc1cnn[nH]1:

- CNc1cnn[n-]1: N | 14.844
- C[N-]c1cnn[nH]1: N | 15.321

CNc1cnnc(C#N)c1C(=O)Nc1conn1:

- CNc1cnnc(C#N)c1C(=O)[N-]c1conn1: N | 13.715
- C[N-]c1cnnc(C#N)c1C(=O)Nc1conn1: N | 13.847

CNc1cnnc(C(=O)OCNC(=O)c2cccs2)c1CN:

- CNc1cnnc(C(=O)OC[N-]C(=O)c2cccs2)c1CN: N | 14.555
- C[N-]c1cnnc(C(=O)OCNC(=O)c2cccs2)c1CN: N | 14.839

CNc1cnnn1C#N:

- C[N-]c1cnnn1C#N: N | 14.594

CNc1cnnnc1:

- C[N-]c1cnnnc1: N | 14.864

CNc1cnoc1:

- C[N-]c1cnoc1: N | 15.750

CNc1cnon1:

- C[N-]c1cnon1: N | 15.324

CNc1cnsc1C:

- C[N-]c1cnsc1C: N | 15.788

CNc1coc(CO)n1:

- C[N-]c1coc(CO)n1: N | 15.738
- CNc1coc(C[O-])n1: O | 16.079

CNc1coc(F)c1:

- C[N-]c1coc(F)c1: N | 15.859